Calculated bond dissociation enthalpy by substituent (gas phase, 298.15 K, from a machine-learned potential, ±0.6 kcal/mol)

substituent: molecule, product, bond dissociation enthalpy (kcal/mol)
hydroxy: Oc1cc(-c2ccccc2)n[nH]1, OC1=CC(c2ccccc2)=N[N]1 + [H], 91.0
methoxy: COc1cc(-c2ccccc2)n[nH]1, COC1=CC(c2ccccc2)=N[N]1 + [H], 92.5
acetamido: CC(=O)Nc1cc(-c2ccccc2)n[nH]1, CC(=O)NC1=CC(c2ccccc2)=N[N]1 + [H], 93.5
methylthio: CSc1cc(-c2ccccc2)n[nH]1, CSC1=CC(c2ccccc2)=N[N]1 + [H], 94.3
mercapto: Sc1cc(-c2ccccc2)n[nH]1, SC1=CC(c2ccccc2)=N[N]1 + [H], 94.7
acetoxy: CC(=O)Oc1cc(-c2ccccc2)n[nH]1, CC(=O)OC1=CC(c2ccccc2)=N[N]1 + [H], 96.5
cyclopropyl: c1ccc(-c2cc(C3CC3)[nH]n2)cc1, C1=C(C2CC2)[N]N=C1c1ccccc1 + [H], 97.5
tert-butyl: CC(C)(C)c1cc(-c2ccccc2)n[nH]1, CC(C)(C)C1=CC(c2ccccc2)=N[N]1 + [H], 98.1
ethynyl: C#Cc1cc(-c2ccccc2)n[nH]1, C#CC1=CC(c2ccccc2)=N[N]1 + [H], 99.1
carboxymethyl: O=C(O)Cc1cc(-c2ccccc2)n[nH]1, O=C(O)CC1=CC(c2ccccc2)=N[N]1 + [H], 100.1
cyano: N#Cc1cc(-c2ccccc2)n[nH]1, N#CC1=CC(c2ccccc2)=N[N]1 + [H], 100.1
H: c1ccc(-c2cc[nH]n2)cc1, C1=CC(c2ccccc2)=N[N]1 + [H], 101.2
methoxycarbonyl: COC(=O)c1cc(-c2ccccc2)n[nH]1, COC(=O)C1=CC(c2ccccc2)=N[N]1 + [H], 104.1
carboxy: O=C(O)c1cc(-c2ccccc2)n[nH]1, O=C(O)C1=CC(c2ccccc2)=N[N]1 + [H], 104.2

dimethylamino: C#Cc1ccc(N(C)C)nn1, C#Cc1c[c]c(N(C)C)nn1 + [H], 109.0
phenyl: C#Cc1ccc(-c2ccccc2)nn1, C#Cc1c[c]c(-c2ccccc2)nn1 + [H], 110.0
tert-butyl: C#Cc1ccc(C(C)(C)C)nn1, C#Cc1c[c]c(C(C)(C)C)nn1 + [H], 110.1
isopropyl: C#Cc1ccc(C(C)C)nn1, C#Cc1c[c]c(C(C)C)nn1 + [H], 110.7
amino: C#Cc1ccc(N)nn1, C#Cc1c[c]c(N)nn1 + [H], 110.7
methyl: C#Cc1ccc(C)nn1, C#Cc1c[c]c(C)nn1 + [H], 110.8
ethyl: C#Cc1ccc(CC)nn1, C#Cc1c[c]c(CC)nn1 + [H], 110.9
cyclopropyl: C#Cc1ccc(C2CC2)nn1, C#Cc1c[c]c(C2CC2)nn1 + [H], 111.2
aminomethyl: C#Cc1ccc(CN)nn1, C#Cc1c[c]c(CN)nn1 + [H], 111.4
H: C#Cc1cccnn1, C#Cc1c[c]cnn1 + [H], 111.5
hydroxymethyl: C#Cc1ccc(CO)nn1, C#Cc1c[c]c(CO)nn1 + [H], 111.6
methylthio: C#Cc1ccc(SC)nn1, C#Cc1c[c]c(SC)nn1 + [H], 111.7
acetoxy: C#Cc1ccc(OC(C)=O)nn1, C#Cc1c[c]c(OC(C)=O)nn1 + [H], 112.5
acetamido: C#Cc1ccc(NC(C)=O)nn1, C#Cc1c[c]c(NC(C)=O)nn1 + [H], 112.9
trifluoromethyl: C#Cc1ccc(C(F)(F)F)nn1, C#Cc1c[c]c(C(F)(F)F)nn1 + [H], 113.0
hydroxy: C#Cc1ccc(O)nn1, C#Cc1c[c]c(O)nn1 + [H], 113.2
fluoro: C#Cc1ccc(F)nn1, C#Cc1c[c]c(F)nn1 + [H], 113.3
methoxycarbonyl: C#Cc1ccc(C(=O)OC)nn1, C#Cc1c[c]c(C(=O)OC)nn1 + [H], 113.6
formyl: C#Cc1ccc(C=O)nn1, C#Cc1c[c]c(C=O)nn1 + [H], 113.8
nitro: C#Cc1ccc([N+](=O)[O-])nn1, C#Cc1c[c]c([N+](=O)[O-])nn1 + [H], 114.1

dimethylamino: CN(C)COP(=O)(O)OP(=O)(O)O, CN(C)COP(=O)(O)OP([O])(=O)O + [H], 112.9
aminomethyl: NCCOP(=O)(O)OP(=O)(O)O, NCCOP(=O)(O)OP([O])(=O)O + [H], 116.0
methoxycarbonyl: COC(=O)COP(=O)(O)OP(=O)(O)O, COC(=O)COP(=O)(O)OP([O])(=O)O + [H], 117.2
benzyl: O=P(O)(O)OP(=O)(O)OCCc1ccccc1, [O]P(=O)(O)OP(=O)(O)OCCc1ccccc1 + [H], 117.6
trimethylsilyl: C[Si](C)(C)COP(=O)(O)OP(=O)(O)O, C[Si](C)(C)COP(=O)(O)OP([O])(=O)O + [H], 117.7
ethyl: CCCOP(=O)(O)OP(=O)(O)O, CCCOP(=O)(O)OP([O])(=O)O + [H], 117.7
allyl: C=CCCOP(=O)(O)OP(=O)(O)O, C=CCCOP(=O)(O)OP([O])(=O)O + [H], 117.7
amino: NCOP(=O)(O)OP(=O)(O)O, NCOP(=O)(O)OP([O])(=O)O + [H], 117.9
cyanomethyl: N#CCCOP(=O)(O)OP(=O)(O)O, N#CCCOP(=O)(O)OP([O])(=O)O + [H], 118.9
propynyl: CC#CCOP(=O)(O)OP(=O)(O)O, CC#CCOP(=O)(O)OP([O])(=O)O + [H], 119.4
fluoro: O=P(O)(O)OP(=O)(O)OCF, [O]P(=O)(O)OP(=O)(O)OCF + [H], 119.8
trifluoromethoxy: O=P(O)(O)OP(=O)(O)OCOC(F)(F)F, [O]P(=O)(O)OP(=O)(O)OCOC(F)(F)F + [H], 119.8
acetoxy: CC(=O)OCOP(=O)(O)OP(=O)(O)O, CC(=O)OCOP(=O)(O)OP([O])(=O)O + [H], 119.9
phenoxy: O=P(O)(O)OP(=O)(O)OCOc1ccccc1, [O]P(=O)(O)OP(=O)(O)OCOc1ccccc1 + [H], 120.0
4-methylphenyl: Cc1ccc(COP(=O)(O)OP(=O)(O)O)cc1, Cc1ccc(COP(=O)(O)OP([O])(=O)O)cc1 + [H], 120.3
methylsulfonyl: CS(=O)(=O)COP(=O)(O)OP(=O)(O)O, CS(=O)(=O)COP(=O)(O)OP([O])(=O)O + [H], 120.3
trifluoromethyl: O=P(O)(O)OP(=O)(O)OCC(F)(F)F, [O]P(=O)(O)OP(=O)(O)OCC(F)(F)F + [H], 120.5
dimethylphosphino: CP(C)COP(=O)(O)OP(=O)(O)O, CP(C)COP(=O)(O)OP([O])(=O)O + [H], 120.9
bromo: O=P(O)(O)OP(=O)(O)OCBr, [O]P(=O)(O)OP(=O)(O)OCBr + [H], 120.9
formyl: O=CCOP(=O)(O)OP(=O)(O)O, [O]P(=O)(O)OP(=O)(O)OCC=O + [H], 122.9